Heats of reaction, computed (isolated molecules, 298.15 K, machine-learned potential, ±0.8 kcal/mol)

reaction: heat of reaction (kcal/mol) | ΔG (kcal/mol)
- C#Cc1cccc(Cc2ccccc2)c1N(C)C + nitric acid, O[N+](=O)[O-] ⇌ C#Cc1c([N+](=O)[O-])ccc(Cc2ccccc2)c1N(C)C + water, O: -25.4 | -23.9
- C#Cc1cccc(Cc2ccccc2)c1N(C)C + hydrogen, [H][H] ⇌ C=Cc1cccc(Cc2ccccc2)c1N(C)C: -38.8 | -29.9
- C#Cc1cccc(N(C)C)c1N(C)C + chlorine, ClCl ⇌ C#Cc1cccc(N(C)C)c1N(C)CCl + hydrogen chloride, Cl: -33.8 | -32.9
- C#Cc1cccc(N(C)C)c1N(C)C + chlorine, ClCl ⇌ C#Cc1cccc(N(C)CCl)c1N(C)C + hydrogen chloride, Cl: -34.3 | -33.6
- C#Cc1cccc(N)c1C#C + nitric acid, O[N+](=O)[O-] ⇌ C#Cc1cc([N+](=O)[O-])cc(N)c1C#C + water, O: -29.8 | -28.4
- C#Cc1cccc(N)c1C#C + hydrogen, [H][H] ⇌ C#Cc1c(N)cccc1C=C: -41.2 | -32.4
- C#Cc1cccc(NC(C)=O)c1N + chlorine, ClCl ⇌ C#Cc1cccc(NC(=O)CCl)c1N + hydrogen chloride, Cl: -26.7 | -25.5
- C#Cc1cccc(NC(C)=O)c1N + water, O ⇌ C#Cc1cccc(N)c1N + acetic acid, CC(=O)O: 1.6 | 0.0
- C=Cc1c(C(=O)O)cccc1N(C)C + hydrogen, [H][H] ⇌ CCc1c(C(=O)O)cccc1N(C)C: -30.3 | -21.4
- C=Cc1c(C(=O)O)cccc1N(C)C + hydrogen bromide, Br ⇌ CC(Br)c1c(C(=O)O)cccc1N(C)C: -15.6 | -4.4
- C=Cc1c(C(C)=O)cccc1N(C)C + hydroxylamine, NO ⇌ C=Cc1c(C(C)=NO)cccc1N(C)C + water, O: -11.8 | -9.7
- C=Cc1c(C(C)=O)cccc1N(C)C + water, O ⇌ CC(=O)c1cccc(N(C)C)c1C(C)O: -10.4 | 1.7
- C=Cc1c(CN)cccc1OC(C)=O + water, O ⇌ CC(=O)Oc1cccc(CN)c1CCO: -9.2 | 2.3
- C=Cc1c(CN)cccc1OC(C)=O + chlorine, ClCl ⇌ C=Cc1c(CN)cc(Cl)cc1OC(C)=O + hydrogen chloride, Cl: -29.6 | -28.6
- C=Cc1c(F)cccc1C(N)=O + water, O ⇌ C=Cc1c(F)cccc1C(=O)O + ammonia, N: 1.7 | 2.0
- C=Cc1c(F)cccc1C(N)=O + hydrogen bromide, Br ⇌ CC(Br)c1c(F)cccc1C(N)=O: -17.0 | -5.9